# Calculated geometry (isolated molecules, Å, at the energy minimum)

27
C10H16O
H 1.213 -0.921 1.110
H -1.111 -0.050 1.805
H -4.723 -0.754 1.760
C 3.441 -0.075 -1.712
H 4.501 -0.033 -1.484
H -1.018 -1.396 -0.924
C -0.658 -1.269 0.102
H 0.830 0.240 -1.671
C -1.437 -0.129 0.762
H 0.753 1.599 1.054
C 0.379 1.476 0.036
C -1.119 1.192 0.058
H -1.650 2.007 0.551
H -3.365 -0.493 -0.235
H 3.127 -1.107 -1.868
C 1.145 0.339 -0.626
H -1.499 1.142 -0.969
C -2.907 -0.407 0.747
H -3.240 -0.473 2.826
C 0.840 -0.989 0.084
H -0.859 -2.204 0.627
O 3.177 1.223 0.264
H 0.580 2.414 -0.485
H 3.249 0.464 -2.641
H 1.370 -1.813 -0.398
C -3.665 -0.553 1.833
C 2.644 0.569 -0.606

Structure: C=C[C@@H]1CC[C@@H](C(C)=O)CC1